**Conformers, calculated (isolated molecules, atoms numbered as in the SMILES, hydrogens last, ±0.1 kcal/mol)**

CS(=O)(=O)C[C@H](O)CCl:

conformer: shape | energy above the lowest (kcal/mol)
1: C1-S2-C5-C6 -77°; S2-C5-C6-O7 -71°; C5-C6-O7-H16 55°; C5-C6-C8-Cl9 -68°; hydrogen bond O7-H···O3 1.99 Å | 0.00
2: C1-S2-C5-C6 168°; S2-C5-C6-O7 -73°; C5-C6-O7-H16 54°; C5-C6-C8-Cl9 -65°; hydrogen bond O7-H···O3 2.01 Å | 0.61
3: C1-S2-C5-C6 91°; S2-C5-C6-O7 64°; C5-C6-O7-H16 -54°; C5-C6-C8-Cl9 -58°; hydrogen bond O7-H···O4 1.97 Å | 0.71
4: C1-S2-C5-C6 74°; S2-C5-C6-O7 -72°; C5-C6-O7-H16 -176°; C5-C6-C8-Cl9 179° | 0.90
5: C1-S2-C5-C6 -71°; S2-C5-C6-O7 62°; C5-C6-O7-H16 -179°; C5-C6-C8-Cl9 -175° | 1.47

COc1ccc([C@H]2CC[C@H]2OC(C)=O)cc1:

1: C1-O2-C3-C4 178°; C5-C6-C7-C8 -20°; C9-C10-O11-C12 177°; C10-O11-C12-C13 -174° | 0.00
2: C1-O2-C3-C4 0°; C5-C6-C7-C8 -17°; C9-C10-O11-C12 178°; C10-O11-C12-C13 -174° | 0.03
3: C1-O2-C3-C4 1°; C5-C6-C7-C8 12°; C9-C10-O11-C12 -163°; C10-O11-C12-C13 -177° | 1.58
4: C1-O2-C3-C4 179°; C5-C6-C7-C8 -21°; C9-C10-O11-C12 -75°; C10-O11-C12-C13 180° | 2.31
5: C1-O2-C3-C4 -1°; C5-C6-C7-C8 139°; C9-C10-O11-C12 -83°; C10-O11-C12-C13 -179° | 2.32

CC(=O)Oc1ccc(C(F)(F)F)o1:

1: C1-C2-O4-C5 180°; C2-O4-C5-C6 0°; C7-C8-C9-F10 -120° | 0.00
2: C1-C2-O4-C5 -178°; C2-O4-C5-C6 -103°; C7-C8-C9-F10 2° | 0.62

CC#C[C@H]1C(=O)NC(=O)[C@H]1CC:

1: C8-C10-C11-C12 -172° | 0.00
2: C8-C10-C11-C12 54° | 0.10
3: C8-C10-C11-C12 -67° | 0.77
4: C8-C10-C11-C12 -75° | 1.12